**Geometry (computed, gas phase, Å, at the energy minimum)**

21
C8H8O4S
C 1.262 -0.872 -1.857
O 1.173 -0.136 -3.044
O -1.447 -3.014 1.150
C 1.328 1.815 1.920
O -1.125 -0.746 -1.772
H 2.186 2.209 2.439
H -1.024 1.735 -0.446
H -2.197 -0.779 2.031
H 0.238 0.046 -3.189
H -2.378 -0.318 0.339
C -0.614 0.449 1.229
H 1.038 3.204 0.296
C -0.101 -1.156 -1.294
H 1.774 -1.822 -2.024
O -0.032 -1.945 -0.199
C -1.107 -1.969 0.701
C -0.404 1.525 0.412
S 0.557 0.398 2.490
C -1.658 -0.616 1.100
C 0.712 2.313 0.809
H 1.816 -0.322 -1.091
SMILES: O=C(CO)OC(=O)Cc1cccs1